**Bonds broken and formed, computed (isolated molecules, 298.15 K, bond dissociation enthalpies in kJ/mol, ±2 kJ/mol)**

NCc1ccc(C2CC2)nn1 + hydrogen peroxide (OO) → hydroxylamine (NO) + OCc1ccc(C2CC2)nn1; broken N-C in NCc1ccc(C2CC2)nn1 314.8, O-O in hydrogen peroxide (OO) 209.5; formed N-O in hydroxylamine (NO) 265.9, C-O in OCc1ccc(C2CC2)nn1 354.1; ΔH 524.3 - 620.0 = -95.7 kJ/mol

COc1csnn1 + chlorine (ClCl) → hydrogen chloride (Cl) + ClCOc1csnn1; broken H-C in COc1csnn1 414.6, Cl-Cl in chlorine (ClCl) 242.0; formed H-Cl in hydrogen chloride (Cl) 431.1, C-Cl in ClCOc1csnn1 346.7; ΔH 656.6 - 777.8 = -121.2 kJ/mol